**Calculated proton affinities (gas phase, 298.15 K, ±2 kJ/mol)**

CC(C)c1cc(F)no1

| ion formed | atom | proton affinity (kJ/mol) |
| --- | --- | --- |
| CC(C)c1cc(F)[nH+]o1 | N | 848.8 |

Oc1ccnc(S)c1

| ion formed | atom | proton affinity (kJ/mol) |
| --- | --- | --- |
| Oc1cc[nH+]c(S)c1 | N | 934.4 |
| Oc1ccnc([SH2+])c1 | S | 786.1 |
| [OH2+]c1ccnc(S)c1 | O | 702.4 |

C=C(C)C=C=CCC#N

| ion formed | atom | proton affinity (kJ/mol) |
| --- | --- | --- |
| C=C(C)C=C=CCC#[NH+] | N | 801.3 |

ON1CCC(C2CC2)C1

| ion formed | atom | proton affinity (kJ/mol) |
| --- | --- | --- |
| O[NH+]1CCC(C2CC2)C1 | N | 919.6 |
| [OH2+]N1CCC(C2CC2)C1 | O | 789.1 |